# Enthalpies of isomers of C7H15NO3S (computed, isolated molecules, 298.15 K, ±0.5 kcal/mol)

isomer: ΔH relative to the lowest isomer listed (kcal/mol)
CS(=O)(=O)[C@](N)(O)CC1CCC1: 0.0
CS(=O)(=O)[C@H](CO)NC1CCC1: 11.6